## Electron affinities of radicals, calculated (isolated molecules, 298.15 K, from a machine-learned potential, ±0.4 kcal/mol)

radical: anion; electron affinity (kcal/mol)
- COOC(=O)[CH]Br: COOC(=O)[CH-]Br; 53.2